Conformers (computed, isolated molecules, atoms numbered as in the SMILES, hydrogens last, machine-learned potential, ±0.4 kJ/mol):

CC(=O)N[C@@H]1C[C@@H]2O[C@@H]2[C@H](CCO)C[C@@H]1C(C)(C)C

conformer  shape                                                                                                                                                                 ΔE (kJ/mol)
1          C1-C2-N4-C5 175°; C2-N4-C5-C6 -118°; C9-C10-C11-C12 -66°; C10-C11-C12-O13 71°; C11-C12-O13-H34 -72°; hydrogen bond N4-H···O8 2.13 Å; hydrogen bond O13-H···O8 2.02 Å  0.0
2          C1-C2-N4-C5 176°; C2-N4-C5-C6 -119°; C9-C10-C11-C12 64°; C10-C11-C12-O13 55°; C11-C12-O13-H34 175°; hydrogen bond N4-H···O8 2.12 Å                                    6.1
3          C1-C2-N4-C5 173°; C2-N4-C5-C6 -116°; C9-C10-C11-C12 -65°; C10-C11-C12-O13 179°; C11-C12-O13-H34 -64°; hydrogen bond N4-H···O8 2.11 Å                                  8.2
4          C1-C2-N4-C5 174°; C2-N4-C5-C6 -117°; C9-C10-C11-C12 74°; C10-C11-C12-O13 178°; C11-C12-O13-H34 62°; hydrogen bond N4-H···O8 2.12 Å                                    11.0
5          C1-C2-N4-C5 172°; C2-N4-C5-C6 -115°; C9-C10-C11-C12 162°; C10-C11-C12-O13 -174°; C11-C12-O13-H34 -66°; hydrogen bond N4-H···O8 2.11 Å                                 11.3

CC(=O)N[C@@H]1C[C@@H]2O[C@@H]2[C@H](CCO)C[C@H]1C(C)(C)C

conformer  shape                                                                                                                                   ΔE (kJ/mol)
1          C1-C2-N4-C5 -177°; C2-N4-C5-C6 -146°; C9-C10-C11-C12 73°; C10-C11-C12-O13 60°; C11-C12-O13-H34 65°; hydrogen bond N4-H···O8 2.18 Å      0.0
2          C1-C2-N4-C5 -177°; C2-N4-C5-C6 -146°; C9-C10-C11-C12 160°; C10-C11-C12-O13 -176°; C11-C12-O13-H34 -65°; hydrogen bond N4-H···O8 2.17 Å  2.7
3          C1-C2-N4-C5 -177°; C2-N4-C5-C6 -145°; C9-C10-C11-C12 -55°; C10-C11-C12-O13 -71°; C11-C12-O13-H34 -178°; hydrogen bond N4-H···O8 2.10 Å  4.1
4          C1-C2-N4-C5 178°; C2-N4-C5-C6 -94°; C9-C10-C11-C12 54°; C10-C11-C12-O13 55°; C11-C12-O13-H34 68°                                        6.5
5          C1-C2-N4-C5 177°; C2-N4-C5-C6 -82°; C9-C10-C11-C12 55°; C10-C11-C12-O13 56°; C11-C12-O13-H34 68°                                        6.6

CC(=O)N[C@@H]1C[C@@H]2O[C@H]2[C@@H](CCO)C[C@@H]1C(C)(C)C

conformer  shape                                                                                                                               ΔE (kJ/mol)
1          C1-C2-N4-C5 178°; C2-N4-C5-C6 -81°; C9-C10-C11-C12 -86°; C10-C11-C12-O13 49°; C11-C12-O13-H34 32°; hydrogen bond O13-H···O8 2.00 Å  0.0
2          C1-C2-N4-C5 179°; C2-N4-C5-C6 58°; C9-C10-C11-C12 -63°; C10-C11-C12-O13 82°; C11-C12-O13-H34 -61°; hydrogen bond O13-H···O8 1.85 Å  1.5
3          C1-C2-N4-C5 173°; C2-N4-C5-C6 -113°; C9-C10-C11-C12 -65°; C10-C11-C12-O13 -178°; C11-C12-O13-H34 63°                                3.8
4          C1-C2-N4-C5 180°; C2-N4-C5-C6 -80°; C9-C10-C11-C12 -64°; C10-C11-C12-O13 -175°; C11-C12-O13-H34 -174°                               4.2
5          C1-C2-N4-C5 176°; C2-N4-C5-C6 -82°; C9-C10-C11-C12 -71°; C10-C11-C12-O13 -62°; C11-C12-O13-H34 -69°                                 5.4

CC(=O)N[C@@H]1C[C@@H]2S[C@]2(CNc2cccnc2F)S1

conformer  shape                                                                                                ΔE (kJ/mol)
1          C1-C2-N4-C5 -174°; C2-N4-C5-C6 -147°; S8-C9-C10-N11 39°; C9-C10-N11-C12 180°; C10-N11-C12-C13 -18°   0.0
2          C1-C2-N4-C5 -173°; C2-N4-C5-C6 -151°; S8-C9-C10-N11 153°; C9-C10-N11-C12 179°; C10-N11-C12-C13 17°   1.3
3          C1-C2-N4-C5 -172°; C2-N4-C5-C6 -149°; S8-C9-C10-N11 -69°; C9-C10-N11-C12 -74°; C10-N11-C12-C13 -28°  2.4
4          C1-C2-N4-C5 -175°; C2-N4-C5-C6 -142°; S8-C9-C10-N11 -100°; C9-C10-N11-C12 65°; C10-N11-C12-C13 26°   2.7
5          C1-C2-N4-C5 -173°; C2-N4-C5-C6 -145°; S8-C9-C10-N11 -78°; C9-C10-N11-C12 178°; C10-N11-C12-C13 19°   3.3

CC(=O)N[C@@H]1CC[C@@H](B(O)O)N(C#N)[C@@H]1C(N)=O

conformer  shape                                                                                                                                                           ΔE (kJ/mol)
1          C1-C2-N4-C5 -171°; C2-N4-C5-C6 -152°; C7-C8-B9-O10 88°; C8-B9-O10-H29 180°; C8-B9-O11-H30 175°; hydrogen bond N4-H···O18 2.22 Å                                 0.0
2          C1-C2-N4-C5 178°; C2-N4-C5-C6 -178°; C7-C8-B9-O10 88°; C8-B9-O10-H29 8°; C8-B9-O11-H30 -9°                                                                      2.0
3          C1-C2-N4-C5 5°; C2-N4-C5-C6 -129°; C7-C8-B9-O10 133°; C8-B9-O10-H29 5°; C8-B9-O11-H30 -178°; hydrogen bond N4-H···O18 2.23 Å; hydrogen bond O10-H···N14 2.24 Å  2.7
4          C1-C2-N4-C5 -173°; C2-N4-C5-C6 -77°; C7-C8-B9-O10 117°; C8-B9-O10-H29 175°; C8-B9-O11-H30 -180°; hydrogen bond N4-H···O18 2.08 Å                                15.5
5          C1-C2-N4-C5 -175°; C2-N4-C5-C6 -76°; C7-C8-B9-O10 -58°; C8-B9-O10-H29 -179°; C8-B9-O11-H30 176°                                                                 16.9

CC(=O)N[C@@H]1CC[C@H](B(O)O)N(C#N)[C@@H]1C(N)=O

conformer  shape                                                                                                                                                           ΔE (kJ/mol)
1          C1-C2-N4-C5 174°; C2-N4-C5-C6 -90°; C7-C8-B9-O10 34°; C8-B9-O10-H29 176°; C8-B9-O11-H30 -7°; hydrogen bond N4-H···O18 2.10 Å; hydrogen bond O11-H···N14 2.28 Å  0.0
2          C1-C2-N4-C5 173°; C2-N4-C5-C6 -171°; C7-C8-B9-O10 81°; C8-B9-O10-H29 8°; C8-B9-O11-H30 -2°; hydrogen bond O11-H···O18 1.70 Å                                    1.4
3          C1-C2-N4-C5 176°; C2-N4-C5-C6 179°; C7-C8-B9-O10 12°; C8-B9-O10-H29 176°; C8-B9-O11-H30 175°                                                                    2.4
4          C1-C2-N4-C5 -173°; C2-N4-C5-C6 -78°; C7-C8-B9-O10 -91°; C8-B9-O10-H29 -180°; C8-B9-O11-H30 -175°                                                                16.8